**Conformers, computed (gas phase, atoms numbered as in the SMILES, hydrogens last, ±0.1 kcal/mol)**

O=C(N[C@H](NO)c1nnon1)Oc1nnon1

| conformer | shape | relative energy (kcal/mol) |
| --- | --- | --- |
| 1 | O1-C2-N3-C4 -8°; C2-N3-C4-N5 -89°; N3-C4-N5-O6 -72°; C4-N5-O6-H21 126°; N3-C4-C7-N8 178° | 0.00 |
| 2 | O1-C2-N3-C4 -4°; C2-N3-C4-N5 -90°; N3-C4-N5-O6 -72°; C4-N5-O6-H21 126°; N3-C4-C7-N8 -179° | 0.05 |
| 3 | O1-C2-N3-C4 8°; C2-N3-C4-N5 62°; N3-C4-N5-O6 53°; C4-N5-O6-H21 129°; N3-C4-C7-N8 -44° | 1.36 |
| 4 | O1-C2-N3-C4 -6°; C2-N3-C4-N5 -80°; N3-C4-N5-O6 174°; C4-N5-O6-H21 127°; N3-C4-C7-N8 -130° | 2.04 |
| 5 | O1-C2-N3-C4 161°; C2-N3-C4-N5 -87°; N3-C4-N5-O6 52°; C4-N5-O6-H21 120°; N3-C4-C7-N8 -127° | 3.28 |

O=C(N[C@H](O)C[C@H]1C[C@H](Cl)C[C@H](NO)N1)c1ccccc1

| conformer | shape | relative energy (kcal/mol) |
| --- | --- | --- |
| 1 | O1-C2-N3-C4 -4°; C2-N3-C4-O5 -61°; N3-C4-O5-H24 64°; N3-C4-C6-C7 79°; C4-C6-C7-C8 -170°; hydrogen bond N3-H···N15 2.21 Å; hydrogen bond O5-H···O1 2.17 Å | 0.00 |
| 2 | O1-C2-N3-C4 -1°; C2-N3-C4-O5 -61°; N3-C4-O5-H24 62°; N3-C4-C6-C7 -177°; C4-C6-C7-C8 159°; C6 on C7 axial; Cl10 on C9 equatorial; N13 on C12 equatorial; hydrogen bond O5-H···O1 2.13 Å; hydrogen bond N15-H···O5 2.18 Å | 0.99 |
| 3 | O1-C2-N3-C4 -1°; C2-N3-C4-O5 -60°; N3-C4-O5-H24 62°; N3-C4-C6-C7 57°; C4-C6-C7-C8 66°; C6 on C7 axial; Cl10 on C9 equatorial; N13 on C12 equatorial; hydrogen bond O5-H···O1 2.13 Å | 2.04 |
| 4 | O1-C2-N3-C4 -3°; C2-N3-C4-O5 -63°; N3-C4-O5-H24 62°; N3-C4-C6-C7 -81°; C4-C6-C7-C8 61°; C6 on C7 axial; Cl10 on C9 equatorial; N13 on C12 equatorial; hydrogen bond O5-H···O1 2.22 Å | 2.71 |
| 5 | O1-C2-N3-C4 -10°; C2-N3-C4-O5 -157°; N3-C4-O5-H24 -91°; N3-C4-C6-C7 -177°; C4-C6-C7-C8 63°; C6 on C7 equatorial; Cl10 on C9 axial; N13 on C12 axial | 5.98 |

O=C(N[C@H](O)C[C@H]1C[C@H](Cl)C[C@@H](NO)N1)c1ccccc1

| conformer | shape | relative energy (kcal/mol) |
| --- | --- | --- |
| 1 | O1-C2-N3-C4 -4°; C2-N3-C4-O5 -61°; N3-C4-O5-H24 63°; N3-C4-C6-C7 179°; C4-C6-C7-C8 63°; C6 on C7 equatorial; Cl10 on C9 axial; N13 on C12 equatorial; hydrogen bond O5-H···O1 2.19 Å | 0.00 |
| 2 | O1-C2-N3-C4 -12°; C2-N3-C4-O5 52°; N3-C4-O5-H24 -51°; N3-C4-C6-C7 -68°; C4-C6-C7-C8 -63°; C6 on C7 equatorial; Cl10 on C9 axial; N13 on C12 equatorial; hydrogen bond N3-H···N15 2.29 Å; hydrogen bond O5-H···O1 1.92 Å | 1.02 |
| 3 | O1-C2-N3-C4 13°; C2-N3-C4-O5 -138°; N3-C4-O5-H24 -174°; N3-C4-C6-C7 -62°; C4-C6-C7-C8 -53°; C6 on C7 equatorial; Cl10 on C9 axial; N13 on C12 equatorial | 2.27 |
| 4 | O1-C2-N3-C4 -9°; C2-N3-C4-O5 -157°; N3-C4-O5-H24 -87°; N3-C4-C6-C7 -174°; C4-C6-C7-C8 67°; C6 on C7 equatorial; Cl10 on C9 axial; N13 on C12 equatorial | 3.88 |
| 5 | O1-C2-N3-C4 -2°; C2-N3-C4-O5 -61°; N3-C4-O5-H24 63°; N3-C4-C6-C7 -178°; C4-C6-C7-C8 66°; C6 on C7 equatorial; Cl10 on C9 axial; N13 on C12 equatorial; hydrogen bond O5-H···O1 2.17 Å | 4.53 |

O=C(N[C@H](O)C[C@H]1C[C@@H](Cl)C[C@H](NO)N1)c1ccccc1

| conformer | shape | relative energy (kcal/mol) |
| --- | --- | --- |
| 1 | O1-C2-N3-C4 7°; C2-N3-C4-O5 37°; N3-C4-O5-H24 -49°; N3-C4-C6-C7 58°; C4-C6-C7-C8 150°; C6 on C7 equatorial; Cl10 on C9 equatorial; N13 on C12 axial; hydrogen bond O5-H···O1 1.94 Å; hydrogen bond O14-H···O1 1.94 Å | 0.00 |
| 2 | O1-C2-N3-C4 1°; C2-N3-C4-O5 -141°; N3-C4-O5-H24 71°; N3-C4-C6-C7 -56°; C4-C6-C7-C8 180°; C6 on C7 equatorial; Cl10 on C9 equatorial; N13 on C12 axial; hydrogen bond N15-H···O1 2.15 Å | 0.14 |
| 3 | O1-C2-N3-C4 11°; C2-N3-C4-O5 -141°; N3-C4-O5-H24 57°; N3-C4-C6-C7 42°; C4-C6-C7-C8 -94°; C6 on C7 equatorial; Cl10 on C9 equatorial; N13 on C12 axial; hydrogen bond N3-H···N15 2.15 Å | 1.30 |
| 4 | O1-C2-N3-C4 5°; C2-N3-C4-O5 -169°; N3-C4-O5-H24 74°; N3-C4-C6-C7 -150°; C4-C6-C7-C8 -67°; C6 on C7 equatorial; Cl10 on C9 equatorial; N13 on C12 axial | 2.09 |
| 5 | O1-C2-N3-C4 -8°; C2-N3-C4-O5 -139°; N3-C4-O5-H24 -163°; N3-C4-C6-C7 -65°; C4-C6-C7-C8 89°; C6 on C7 equatorial; Cl10 on C9 equatorial; N13 on C12 axial | 2.87 |

O=C(N[C@H](O)C[C@H]1C[C@@H](Cl)C[C@@H](NO)N1)c1ccccc1

| conformer | shape | relative energy (kcal/mol) |
| --- | --- | --- |
| 1 | O1-C2-N3-C4 -6°; C2-N3-C4-O5 -60°; N3-C4-O5-H24 62°; N3-C4-C6-C7 53°; C4-C6-C7-C8 154°; C6 on C7 equatorial; Cl10 on C9 equatorial; N13 on C12 equatorial; hydrogen bond N3-H···N15 2.05 Å; hydrogen bond O5-H···O1 2.16 Å | 0.00 |
| 2 | O1-C2-N3-C4 -2°; C2-N3-C4-O5 -60°; N3-C4-O5-H24 63°; N3-C4-C6-C7 -178°; C4-C6-C7-C8 161°; C6 on C7 equatorial; Cl10 on C9 equatorial; N13 on C12 equatorial; hydrogen bond O5-H···O1 2.12 Å; hydrogen bond N15-H···O5 2.13 Å | 4.60 |
| 3 | O1-C2-N3-C4 -9°; C2-N3-C4-O5 -161°; N3-C4-O5-H24 -97°; N3-C4-C6-C7 72°; C4-C6-C7-C8 -61°; C6 on C7 equatorial; Cl10 on C9 equatorial; N13 on C12 equatorial; hydrogen bond O5-H···N15 1.89 Å | 5.44 |
| 4 | O1-C2-N3-C4 -7°; C2-N3-C4-O5 -161°; N3-C4-O5-H24 -103°; N3-C4-C6-C7 75°; C4-C6-C7-C8 -57°; C6 on C7 equatorial; Cl10 on C9 equatorial; N13 on C12 equatorial; hydrogen bond O5-H···N15 1.90 Å | 5.84 |
| 5 | O1-C2-N3-C4 3°; C2-N3-C4-O5 52°; N3-C4-O5-H24 -57°; N3-C4-C6-C7 176°; C4-C6-C7-C8 -88°; C6 on C7 equatorial; Cl10 on C9 equatorial; N13 on C12 equatorial; hydrogen bond O5-H···O1 2.03 Å | 7.24 |

O=C(N[C@H](O)N1CC[C@H](/C=N\O)C1)c1ccc2ncnnc2c1

| conformer | shape | relative energy (kcal/mol) |
| --- | --- | --- |
| 1 | O1-C2-N3-C4 6°; C2-N3-C4-O5 -58°; N3-C4-O5-H26 60°; N3-C4-N6-C7 -166°; C8-C9-C10-N11 72°; hydrogen bond O5-H···O1 2.04 Å | 0.00 |
| 2 | O1-C2-N3-C4 6°; C2-N3-C4-O5 -58°; N3-C4-O5-H26 58°; N3-C4-N6-C7 74°; C8-C9-C10-N11 -56°; hydrogen bond O5-H···O1 2.01 Å | 0.66 |
| 3 | O1-C2-N3-C4 8°; C2-N3-C4-O5 -58°; N3-C4-O5-H26 57°; N3-C4-N6-C7 -164°; C8-C9-C10-N11 106°; hydrogen bond O5-H···O1 1.99 Å | 1.00 |
| 4 | O1-C2-N3-C4 7°; C2-N3-C4-O5 -58°; N3-C4-O5-H26 59°; N3-C4-N6-C7 -166°; C8-C9-C10-N11 -54°; hydrogen bond O5-H···O1 2.04 Å | 1.15 |